Bond lengths and angles of CS[C@@H]1CCC[C@@H]1OC(C)=O (computed, isolated molecules, atoms numbered as in the SMILES, hydrogens last)

bond     length (Å)
C1-S2    1.800
S2-C3    1.815
C3-C4    1.527
C4-C5    1.539
C5-C6    1.544
C6-C7    1.527
C7-O8    1.430
O8-C9    1.347
C9-C10   1.498
C9=O11   1.204
C7-C3    1.531
C1-H12   1.088
C1-H13   1.087
C1-H14   1.087
C3-H15   1.088
C4-H16   1.093
C4-H17   1.088
C5-H18   1.088
C5-H19   1.088
C6-H20   1.088
C6-H21   1.089
C7-H22   1.091
C10-H23  1.088
C10-H24  1.084
C10-H25  1.087

angle       value (degrees)
C1-S2-C3    98.6
S2-C3-C4    113.6
S2-C3-C7    109.2
C4-C3-C7    100.9
C3-C4-C5    105.0
C4-C5-C6    105.5
C5-C6-C7    105.3
C6-C7-O8    108.9
C6-C7-C3    105.3
O8-C7-C3    114.8
C7-O8-C9    115.7
O8-C9-C10   110.8
O8-C9-O11   123.5
C10-C9-O11  125.7